Conformers (computed, isolated molecules, atoms numbered as in the SMILES, hydrogens last, ±0.4 kJ/mol)

FC(F)COc1nnn[nH]1

conformer  shape                                                  energy above the lowest (kJ/mol)
1          F1-C2-C4-O5 60°; C2-C4-O5-C6 78°; C4-O5-C6-N7 -3°      0.0
2          F1-C2-C4-O5 176°; C2-C4-O5-C6 179°; C4-O5-C6-N7 2°     2.9
3          F1-C2-C4-O5 -56°; C2-C4-O5-C6 101°; C4-O5-C6-N7 9°     7.4
4          F1-C2-C4-O5 174°; C2-C4-O5-C6 101°; C4-O5-C6-N7 138°   21.1
5          F1-C2-C4-O5 70°; C2-C4-O5-C6 -179°; C4-O5-C6-N7 -177°  28.8

CO[C@@]12NCCC[C@@H]1[C@H](OC(F)(F)F)[C@H](C(=O)C1CCCC1)N2

conformer  shape                                                                                                                                                                                              energy above the lowest (kJ/mol)
1          C1-O2-C3-N4 64°; C8-C9-O10-C11 92°; C9-O10-C11-F12 -176°; C9-C15-C16-O17 -112°; C15-C16-C18-C19 155°; O2 on C3 equatorial; N23 on C3 axial; C9 on C8 equatorial; hydrogen bond N23-H···O17 2.12 Å  0.0
2          C1-O2-C3-N4 47°; C8-C9-O10-C11 121°; C9-O10-C11-F12 61°; C9-C15-C16-O17 78°; C15-C16-C18-C19 165°; O2 on C3 axial; N23 on C3 equatorial; C9 on C8 axial                                            5.2
3          C1-O2-C3-N4 60°; C8-C9-O10-C11 132°; C9-O10-C11-F12 179°; C9-C15-C16-O17 -84°; C15-C16-C18-C19 70°                                                                                                 10.8
4          C1-O2-C3-N4 60°; C8-C9-O10-C11 129°; C9-O10-C11-F12 60°; C9-C15-C16-O17 -90°; C15-C16-C18-C19 -37°                                                                                                 10.9
5          C1-O2-C3-N4 58°; C8-C9-O10-C11 114°; C9-O10-C11-F12 63°; C9-C15-C16-O17 59°; C15-C16-C18-C19 -158°                                                                                                 12.4